## Dissociation curves of CO[C@@H]1CO1 and uracil, O=c1cc[nH]c(=O)[nH]1, O···H, calculated (gas phase, molecules kept rigid in the shapes that they have in contact, zero with the same shapes far apart, ±0.1 kcal/mol)

distance (Å)  energy (kcal/mol)
1.43          -3.8
1.63          -9.9
1.83          -11.2
2.03          -10.5
2.23          -9.1
2.53          -7.0
2.83          -5.2
3.33          -3.3
3.83          -2.1
4.83          -1.0
5.83          -0.6
7.83          -0.2